Calculated bond lengths and angles (gas phase, atoms numbered as in the SMILES, hydrogens last)

**C#C[C@@H]1CC[C@H]2CC[C@H]2N1**

{"bond": "C1#C2", "length_angstrom": 1.207}
{"bond": "C2-C3", "length_angstrom": 1.477}
{"bond": "C3-C4", "length_angstrom": 1.530}
{"bond": "C4-C5", "length_angstrom": 1.524}
{"bond": "C5-C6", "length_angstrom": 1.518}
{"bond": "C6-C7", "length_angstrom": 1.547}
{"bond": "C7-C8", "length_angstrom": 1.547}
{"bond": "C8-C9", "length_angstrom": 1.542}
{"bond": "C9-N10", "length_angstrom": 1.460}
{"bond": "N10-C3", "length_angstrom": 1.461}
{"bond": "C9-C6", "length_angstrom": 1.548}

{"angle": "C1-C2-C3", "value_degrees": 177.9}
{"angle": "C2-C3-C4", "value_degrees": 111.5}
{"angle": "C2-C3-N10", "value_degrees": 113.6}
{"angle": "C4-C3-N10", "value_degrees": 107.9}
{"angle": "C3-C4-C5", "value_degrees": 110.7}
{"angle": "C4-C5-C6", "value_degrees": 112.1}
{"angle": "C5-C6-C7", "value_degrees": 122.2}
{"angle": "C5-C6-C9", "value_degrees": 118.2}
{"angle": "C7-C6-C9", "value_degrees": 88.0}
{"angle": "C6-C7-C8", "value_degrees": 87.6}
{"angle": "C7-C8-C9", "value_degrees": 88.2}
{"angle": "C8-C9-N10", "value_degrees": 109.2}
{"angle": "C8-C9-C6", "value_degrees": 87.7}
{"angle": "N10-C9-C6", "value_degrees": 109.9}

**N#CCC(=N)OCc1ccc(N)cc1**

{"bond": "N1#C2", "length_angstrom": 1.156}
{"bond": "C2-C3", "length_angstrom": 1.458}
{"bond": "C3-C4", "length_angstrom": 1.516}
{"bond": "C4=N5", "length_angstrom": 1.264}
{"bond": "C4-O6", "length_angstrom": 1.340}
{"bond": "O6-C7", "length_angstrom": 1.449}
{"bond": "C7-C8", "length_angstrom": 1.496}
{"bond": "C8:C9", "length_angstrom": 1.395}
{"bond": "C9:C10", "length_angstrom": 1.386}
{"bond": "C10:C11", "length_angstrom": 1.397}
{"bond": "C11-N12", "length_angstrom": 1.395}
{"bond": "C11:C13", "length_angstrom": 1.396}
{"bond": "C13:C14", "length_angstrom": 1.388}
{"bond": "C14:C8", "length_angstrom": 1.393}

{"angle": "N1-C2-C3", "value_degrees": 178.0}
{"angle": "C2-C3-C4", "value_degrees": 112.4}
{"angle": "C3-C4-N5", "value_degrees": 128.5}
{"angle": "C3-C4-O6", "value_degrees": 108.0}
{"angle": "N5-C4-O6", "value_degrees": 123.5}
{"angle": "C4-O6-C7", "value_degrees": 116.4}
{"angle": "O6-C7-C8", "value_degrees": 111.6}
{"angle": "C7-C8-C9", "value_degrees": 120.2}
{"angle": "C7-C8-C14", "value_degrees": 121.5}
{"angle": "C9-C8-C14", "value_degrees": 118.3}
{"angle": "C8-C9-C10", "value_degrees": 121.2}
{"angle": "C9-C10-C11", "value_degrees": 120.2}
{"angle": "C10-C11-N12", "value_degrees": 120.5}
{"angle": "C10-C11-C13", "value_degrees": 118.8}